Electron affinities of radicals, computed (gas phase, 298.15 K, from a machine-learned potential, ±0.02 eV)

| radical | anion | electron affinity (eV) |
| --- | --- | --- |
| [NH]C1=CCC1 | [NH-]C1=CCC1 | 1.217 |
| CS[C](N)C(=O)NCO | CS[C-](N)C(=O)NCO | 1.529 |
| CSC(N)C(=O)[N]CO | CSC(N)C(=O)[N-]CO | 3.273 |
| CSC(N)C(=O)NC[O] | CSC(N)C(=O)NC[O-] | 2.712 |
| O=C1[CH]CC(C(=O)O)CC1O | O=C1[CH-]CC(C(=O)O)CC1O | 2.240 |
| O=C(O)[C]1CCC(=O)C(O)C1 | O=C(O)[C-]1CCC(=O)C(O)C1 | 2.134 |
| [O]C(=O)C1CCC(=O)C(O)C1 | O=C1CCC(C(=O)[O-])CC1O | 3.894 |
| O=C1CCC(C(=O)O)C[C]1O | O=C1CCC(C(=O)O)C[C-]1O | 1.495 |
| [O]C1CC(C(=O)O)CCC1=O | O=C1CCC(C(=O)O)CC1[O-] | 2.667 |
| C=C(C)N1C=C[N]C=C1 | C=C(C)N1C=C[N-]C=C1 | 0.813 |
| COC(=O)c1ccc2c(c1)[N]C=C2Cl | COC(=O)c1ccc2c(Cl)c[n-]c2c1 | 2.975 |